Reaction energies (computed, gas phase, 298.15 K, ±0.03 eV)

reaction	type	heat of reaction (eV)	ΔG (eV)	log10 K
CC(C)N(F)C(=O)O + methylamine (CN) = CNC(=O)N(F)C(C)C + water (O)	condensation of the acid with methylamine	-0.464	-0.445	7.5
CC(C)N(F)C(=O)O + water (O) = CC(C)NF + O=C(O)O	hydrolysis of the C(=O)-N bond	-0.035	-0.080	1.3
CC(C)N(F)C(=O)O + chlorine (ClCl) = CC(C)(Cl)N(F)C(=O)O + hydrogen chloride (Cl)	chlorination of a saturated carbon	-1.231	-1.189	20.1
CC(C)N(F)C(=O)O + methane (C) = ethane (CC) + CCN(F)C(=O)O	exchange of groups with methane	0.235	0.189	-3.2
N#CC1CC(S)C(=O)O1 + methane (C) = hydrogen cyanide (C#N) + CC1CC(S)C(=O)O1	exchange of groups with methane	-0.001	-0.013	0.2
N#CC1CC(S)C(=O)O1 + chlorine (ClCl) = N#CC1OC(=O)C(S)C1Cl + hydrogen chloride (Cl)	chlorination of a saturated carbon	-1.091	-1.065	18.0
N#CC1CC(S)C(=O)O1 + chlorine (ClCl) = N#CC1CC(S)(Cl)C(=O)O1 + hydrogen chloride (Cl)	chlorination of a saturated carbon	-1.094	-1.059	17.9
N#CC1CC(S)C(=O)O1 + water (O) = NC(=O)C1CC(S)C(=O)O1	addition of water to the C≡N bond	-1.082	-0.591	10.0
C=C(C1CO1)C1CO1 + water (O) = CC(O)(C1CO1)C1CO1	addition of water to the C=C bond	-0.699	-0.168	2.8
C=C(C1CO1)C1CO1 + hydrogen chloride (Cl) = CC(Cl)(C1CO1)C1CO1	addition of hydrogen chloride to the C=C bond	-0.735	-0.241	4.1
C=C(C1CO1)C1CO1 + hydrogen bromide (Br) = BrCC(C1CO1)C1CO1	addition of hydrogen bromide to the C=C bond	-0.697	-0.233	3.9
C=C(C1CO1)C1CO1 + bromine (BrBr) = BrCC(Br)(C1CO1)C1CO1	addition of bromine to the C=C bond	-1.152	-0.623	10.5
Cc1coc(S)n1 + nitric acid (O[N+](=O)[O-]) = Cc1nc(S)oc1[N+](=O)[O-] + water (O)	nitration of the aromatic ring with nitric acid	-1.033	-0.993	16.8
Cc1coc(S)n1 + chlorine (ClCl) = Sc1nc(CCl)co1 + hydrogen chloride (Cl)	chlorination of a saturated carbon	-1.099	-1.083	18.3